## Computed conformers (isolated molecules, atoms numbered as in the SMILES, hydrogens last, ±0.4 kJ/mol)

### O=C(Cc1ccc(Cl)cc1)OCCl

conformer,shape,relative energy (kJ/mol)
1,O1-C2-C3-C4 100°; C2-C3-C4-C5 -65°; O1-C2-O11-C12 -7°; C2-O11-C12-Cl13 -83°,0.0
2,O1-C2-C3-C4 99°; C2-C3-C4-C5 97°; O1-C2-O11-C12 0°; C2-O11-C12-Cl13 86°,0.0
3,O1-C2-C3-C4 94°; C2-C3-C4-C5 95°; O1-C2-O11-C12 -2°; C2-O11-C12-Cl13 179°,6.4
4,O1-C2-C3-C4 -101°; C2-C3-C4-C5 85°; O1-C2-O11-C12 3°; C2-O11-C12-Cl13 175°,6.5

### O=C(Cc1ccc(Cl)cc1)OCF

conformer,shape,relative energy (kJ/mol)
1,O1-C2-C3-C4 98°; C2-C3-C4-C5 101°; O1-C2-O11-C12 1°; C2-O11-C12-F13 85°,0.0
2,O1-C2-C3-C4 92°; C2-C3-C4-C5 101°; O1-C2-O11-C12 -5°; C2-O11-C12-F13 -83°,0.9
3,O1-C2-C3-C4 -95°; C2-C3-C4-C5 71°; O1-C2-O11-C12 6°; C2-O11-C12-F13 84°,0.9
4,O1-C2-C3-C4 -94°; C2-C3-C4-C5 -109°; O1-C2-O11-C12 4°; C2-O11-C12-F13 83°,0.9
5,O1-C2-C3-C4 -4°; C2-C3-C4-C5 -96°; O1-C2-O11-C12 -4°; C2-O11-C12-F13 -83°,1.6

### O=C(Cc1ccc(Cl)cc1)OCO

conformer,shape,relative energy (kJ/mol)
1,O1-C2-C3-C4 -96°; C2-C3-C4-C5 80°; O1-C2-O11-C12 4°; C2-O11-C12-O13 -69°; O11-C12-O13-H22 74°; hydrogen bond O13-H···O1 2.21 Å,0.0
2,O1-C2-C3-C4 -88°; C2-C3-C4-C5 -99°; O1-C2-O11-C12 1°; C2-O11-C12-O13 67°; O11-C12-O13-H22 -74°; hydrogen bond O13-H···O1 2.22 Å,0.7
3,O1-C2-C3-C4 -1°; C2-C3-C4-C5 87°; O1-C2-O11-C12 2°; C2-O11-C12-O13 -68°; O11-C12-O13-H22 74°; hydrogen bond O13-H···O1 2.21 Å,2.2

### O=C(Cc1ccc(Cl)cc1)OCOC(F)(F)F

conformer,shape,relative energy (kJ/mol)
1,O1-C2-C3-C4 -99°; C2-C3-C4-C5 -113°; O1-C2-O11-C12 8°; C2-O11-C12-O13 78°; O11-C12-O13-C14 83°,0.0
2,O1-C2-C3-C4 7°; C2-C3-C4-C5 109°; O1-C2-O11-C12 3°; C2-O11-C12-O13 80°; O11-C12-O13-C14 87°,2.4
3,O1-C2-C3-C4 -4°; C2-C3-C4-C5 69°; O1-C2-O11-C12 4°; C2-O11-C12-O13 82°; O11-C12-O13-C14 82°,2.9
4,O1-C2-C3-C4 97°; C2-C3-C4-C5 -96°; O1-C2-O11-C12 -3°; C2-O11-C12-O13 179°; O11-C12-O13-C14 88°,4.7
5,O1-C2-C3-C4 95°; C2-C3-C4-C5 95°; O1-C2-O11-C12 -2°; C2-O11-C12-O13 -176°; O11-C12-O13-C14 -88°,5.8

### O=C(Cc1ccc(F)cc1)OCB(O)O

conformer,shape,relative energy (kJ/mol)
1,O1-C2-C3-C4 97°; C2-C3-C4-C5 92°; O1-C2-O11-C12 -6°; C2-O11-C12-B13 -74°; O11-C12-B13-O14 170°,0.0
2,O1-C2-C3-C4 97°; C2-C3-C4-C5 93°; O1-C2-O11-C12 -7°; C2-O11-C12-B13 -76°; O11-C12-B13-O14 168°,10.7
3,O1-C2-C3-C4 93°; C2-C3-C4-C5 95°; O1-C2-O11-C12 -3°; C2-O11-C12-B13 76°; O11-C12-B13-O14 22°,17.2
4,O1-C2-C3-C4 90°; C2-C3-C4-C5 88°; O1-C2-O11-C12 -4°; C2-O11-C12-B13 71°; O11-C12-B13-O14 -159°,17.3

### O=C(Cc1ccc([N+](=O)[O-])cc1)OCB(O)O

conformer,shape,relative energy (kJ/mol)
1,O1-C2-C3-C4 96°; C2-C3-C4-C5 98°; C6-C7-N8-O9 -180°; O1-C2-O13-C14 -6°; C2-O13-C14-B15 74°; hydrogen bond O17-H···O1 1.91 Å,0.0
2,O1-C2-C3-C4 85°; C2-C3-C4-C5 104°; C6-C7-N8-O9 1°; O1-C2-O13-C14 2°; C2-O13-C14-B15 -76°; hydrogen bond O17-H···O1 1.94 Å,14.0
3,O1-C2-C3-C4 96°; C2-C3-C4-C5 89°; C6-C7-N8-O9 178°; O1-C2-O13-C14 -1°; C2-O13-C14-B15 54°,15.9